# Computed proton affinities (isolated molecules, 298.15 K, machine-learned potential, ±0.02 eV)

## O=CCC(=O)CS

ion formed: atom, proton affinity (eV)
- O=CCC(=[OH+])CS: O, 8.729
- O=CCC(=O)C[SH2+]: S, 8.334

## O=NOCC(=O)CF

- O=NOCC(=[OH+])CF: O, 8.239

## O=NOCC(=O)Cc1ccccc1

- O=NOCC(=[OH+])Cc1ccccc1: O, 8.712

## [N-]=[N+]=NC(=O)CC(=O)CC(N)=O

- [N-]=[N+]=NC(=O)CC(=O)CC(N)=[OH+]: O, 9.410
- [N-]=[N+]=NC(=[OH+])CC(=O)CC(N)=O: O, 9.256